Heats of reaction (computed, gas phase, 298.15 K, machine-learned potential, ±2 kJ/mol)

reaction: type | heat of reaction (kJ/mol) | Gibbs energy of reaction (kJ/mol)
- CP(C)CC(=O)NO + C ⇌ CCP(C)C + O=CNO: exchange of groups with methane | 47.4 | 36.7
- CP(C)CC(=O)NO + C ⇌ CC(=O)NO + CP(C)C: exchange of groups with methane | 11.4 | 2.6
- CS(=O)(=O)CC(=O)NO + ClCl ⇌ O=C(CS(=O)(=O)CCl)NO + Cl: chlorination of a saturated carbon | -89.5 | -88.2
- CS(=O)(=O)CC(=O)NO + O ⇌ CS(=O)(=O)CC(=O)O + NO: hydrolysis of the C(=O)-N bond | 24.8 | 16.8
- CS(=O)CC(=O)NO + C ⇌ CCS(C)=O + O=CNO: exchange of groups with methane | 49.1 | 36.8
- CS(=O)CC(=O)NO + ClCl ⇌ O=C(CS(=O)CCl)NO + Cl: chlorination of a saturated carbon | -98.5 | -97.3
- N#CCC(=O)NO + O ⇌ NC(=O)CC(=O)NO: addition of water to the C≡N bond | -89.1 | -40.9
- N#CCC(=O)NO + C ⇌ CC#N + CC(=O)NO: exchange of groups with methane | -7.2 | -11.9
- NC(=O)CC(=O)NO + O ⇌ NC(=O)CC(=O)O + NO: hydrolysis of the C(=O)-N bond | 16.7 | 11.1
- NC(=O)CC(=O)NO + O ⇌ N + O=C(O)CC(=O)NO: hydrolysis of the C(=O)-N bond | 9.9 | 10.7
- NCCC(=O)NO + C ⇌ CCCN + O=CNO: exchange of groups with methane | 53.7 | 42.4
- NCCC(=O)NO + C ⇌ CC(=O)NO + CCN: exchange of groups with methane | 22.9 | 10.8
- O=C(CB(O)O)NO + ClCl ⇌ O=C(NO)C(Cl)B(O)O + Cl: chlorination of a saturated carbon | -114.3 | -112.0
- O=C(CB(O)O)NO + C ⇌ CB(O)O + CC(=O)NO: exchange of groups with methane | 17.1 | 4.0
- O=C(CC(F)F)NO + ClCl ⇌ O=C(CC(F)(F)Cl)NO + Cl: chlorination of a saturated carbon | -116.7 | -112.3
- O=C(CC(F)F)NO + O ⇌ NO + O=C(O)CC(F)F: hydrolysis of the C(=O)-N bond | 13.2 | 7.3
- O=C(CC1CC1)NO + ClCl ⇌ O=C(CC1(Cl)CC1)NO + Cl: chlorination of a saturated carbon | -126.3 | -122.2
- O=C(CC1CC1)NO + C ⇌ CC(=O)NO + CC1CC1: exchange of groups with methane | 9.7 | 0.8
- O=C(CCCO)NO ⇌ O=CCCC(=O)NO + [H][H]: loss of hydrogen from the alcohol | 68.6 | 31.5
- O=C(CCCO)NO + ClCl ⇌ O=C(CC(Cl)CO)NO + Cl: chlorination of a saturated carbon | -127.1 | -126.4
- O=C(CCc1ccccc1)NO + O ⇌ NO + O=C(O)CCc1ccccc1: hydrolysis of the C(=O)-N bond | 16.1 | 9.8
- O=C(CCc1ccccc1)NO + ClCl ⇌ O=C(CCc1ccc(Cl)cc1)NO + Cl: chlorination of the aromatic ring | -119.8 | -117.9
- O=C(CF)NO + O ⇌ NO + O=C(O)CF: hydrolysis of the C(=O)-N bond | 22.2 | 16.5
- O=C(CF)NO + C ⇌ CCF + O=CNO: exchange of groups with methane | 25.5 | 17.9